Geometry, calculated (isolated molecules, Å, at the energy minimum):

44
C12H22BN5O3S
N -1.1832 -6.4785 -1.0674
C 0.5240 1.1955 -1.8383
H 0.2865 2.1170 4.1047
N -0.4839 0.2109 0.6789
H 3.6907 0.8999 3.0865
O 2.9736 1.5333 3.0042
C 0.4946 -3.2981 -1.5781
B 2.0012 1.0817 2.1642
H 1.0491 1.7056 -2.6468
N -2.0533 -6.1909 -1.9591
H 1.5294 3.7444 2.9055
C 0.6938 1.9775 1.9795
H 1.4007 -0.3287 1.0057
N -0.1905 -2.0959 -1.1565
H 0.9906 0.2117 -1.7584
H 0.1618 4.0769 1.8352
H 1.8385 1.8933 -0.3156
H -1.1461 2.3184 3.0919
C 1.0605 3.4675 1.9636
H 0.0382 -1.6465 -0.2836
H -0.9739 2.2490 0.6645
H -2.2000 -0.9264 0.3722
H 0.9263 -3.1386 -2.5663
O 2.1702 -0.1278 1.5575
H 1.7577 3.7182 1.1664
C 0.7778 1.9917 -0.5605
H 1.2865 -3.5208 -0.8685
C -0.2137 1.7588 3.2056
H -1.0195 0.8677 -3.3045
H -0.6695 -0.0319 1.6442
H -1.4989 1.9451 -2.0054
H -2.6601 -0.2002 -1.9312
S -1.7724 -4.6816 -2.6280
O -1.2227 -1.8972 -3.1398
N -0.2357 -5.5281 -0.8506
C -0.0620 1.6322 0.6777
C -1.6396 -0.1531 -1.5448
H -0.4678 0.7129 3.3900
C -1.0057 -1.4495 -2.0204
C -1.7544 -0.0158 -0.0317
C -0.9434 1.0301 -2.2294
H -2.4493 0.8068 0.1776
C -0.4179 -4.4865 -1.6228
H 0.6117 3.0501 -0.7682
SMILES: CC(C)(B(O)O)[C@H]1CCC[C@@H](C(=O)NCc2nnns2)CN1